# Reaction enthalpies from bond strengths (calculated, isolated molecules, 298.15 K, bond dissociation enthalpies in kJ/mol, ±2 kJ/mol)

CN(C)CN=C=O + CCl -> CN(C)C + O=C=NCCl; broken N-C in CN(C)CN=C=O 321, C-Cl in CCl 350; formed N-C in CN(C)C 330, C-Cl in O=C=NCCl 319; ΔH 671 - 649 = 22 kJ/mol